**Calculated bond strengths (gas phase, 298.15 K, ±1.8 kJ/mol)**

**N#CCC(=O)CS**

bond	radicals formed	bond dissociation enthalpy (kJ/mol)
C-C	[C]#N + [CH2]C(=O)CS	470.0
C-H	N#C[CH]C(=O)CS + hydrogen atom, [H]	376.4
S-H	N#CCC(=O)C[S] + hydrogen atom, [H]	366.2
C-H	N#CCC(=O)[CH]S + hydrogen atom, [H]	337.4
C-C	N#CC[C]=O + [CH2]S	332.1
C-C	[CH2]C#N + O=[C]CS	313.9
C-S	[CH2]C(=O)CC#N + sulfanyl radical, [SH]	282.6

**NC(=O)CC(=O)CS**

bond	radicals formed	bond dissociation enthalpy (kJ/mol)
N-H	[NH]C(=O)CC(=O)CS + hydrogen atom, [H]	480.0
C-N	amino radical, [NH2] + O=[C]CC(=O)CS	420.3
C-H	NC(=O)[CH]C(=O)CS + hydrogen atom, [H]	380.5
S-H	NC(=O)CC(=O)C[S] + hydrogen atom, [H]	367.8
C-H	NC(=O)CC(=O)[CH]S + hydrogen atom, [H]	344.1
C-C	N[C]=O + [CH2]C(=O)CS	342.7
C-C	[CH2]C(N)=O + O=[C]CS	340.5
C-C	NC(=O)C[C]=O + [CH2]S	326.8
C-S	[CH2]C(=O)CC(N)=O + sulfanyl radical, [SH]	283.3

**NCC(=O)CC=O**

bond	radicals formed	bond dissociation enthalpy (kJ/mol)
N-H	[NH]CC(=O)CC=O + hydrogen atom, [H]	422.1
C-H	NCC(=O)[CH]C=O + hydrogen atom, [H]	378.3
C-H	NCC(=O)C[C]=O + hydrogen atom, [H]	373.8
C-N	amino radical, [NH2] + [CH2]C(=O)CC=O	336.3
C-C	[CH2]N + O=[C]CC=O	326.2
C-H	N[CH]C(=O)CC=O + hydrogen atom, [H]	319.1
C-C	[CH2]C(=O)CN + formyl radical, [CH]=O	319.0
C-C	NC[C]=O + [CH2]C=O	313.3